Enthalpies of isomers, calculated (isolated molecules, 298.15 K, ±1.2 kJ/mol)

C7H14Si:

{"isomer": "C/C(=C\\[SiH3])C1CCC1", "delta_h_relative_to_the_lowest_isomer_listed_kj_per_mol": 108.8}
{"isomer": "C=C=CC[Si](C)(C)C", "delta_h_relative_to_the_lowest_isomer_listed_kj_per_mol": 17.7}
{"isomer": "CC=C=C[Si](C)(C)C", "delta_h_relative_to_the_lowest_isomer_listed_kj_per_mol": 0.0}

C6H13NO3:

{"isomer": "CO[C@@](O)(CN)C[C@H]1CO1", "delta_h_relative_to_the_lowest_isomer_listed_kj_per_mol": 8.4}
{"isomer": "CO[C@@](O)(CN)C[C@@H]1CO1", "delta_h_relative_to_the_lowest_isomer_listed_kj_per_mol": 0.0}